## Enthalpies of isomers (calculated, isolated molecules, 298.15 K)

### C13H15N5 (±0.3 kcal/mol)

isomer,relative enthalpy (kcal/mol)
C(=C/[C@H]1Cc2ccccc2CCN1)/c1nnn[nH]1,0.0
C(=C\[C@H]1Cc2ccccc2CCN1)/c1nnn[nH]1,3.2

### C17H19ClN3OP (±1 kcal/mol)

isomer,relative enthalpy (kcal/mol)
C#C[C@H](C)OC[P@](C)c1ccc(N(C)c2ncncc2Cl)cc1,0.0
C#CC[C@H](CP(C)C)c1cc2nnc(C)cc2c(/C=N/O)c1Cl,29.3

### C11H21NOS (±0.2 kcal/mol)

isomer,relative enthalpy (kcal/mol)
OCC[C@H]1C[C@H]2CCSC[C@@H]2CCN1,0.0
OCC[C@H]1C[C@H]2CCSC[C@H]2CCN1,0.2
OCC[C@H]1C[C@@H]2CCSC[C@@H]2CCN1,3.2
OCC[C@H]1C[C@@H]2CCSC[C@H]2CCN1,6.0